# Proton affinities of CC(=O)C=CCS, computed (isolated molecules, 298.15 K, machine-learned potential, ±0.4 kcal/mol)

ion formed: atom; proton affinity (kcal/mol)
CC(=[OH+])C=CCS: O; 203.6